Calculated deprotonation enthalpies of CC(C)(C)CC(=O)C=CCS(C)(=O)=O (gas phase, 298.15 K, ±0.03 eV)

ion formed                         atom  deprotonation enthalpy (eV)
CC(C)(C)CC(=O)C=C[CH-]S(C)(=O)=O   C     14.441
CC(C)(C)[CH-]C(=O)C=CCS(C)(=O)=O   C     14.852
[CH2-]S(=O)(=O)CC=CC(=O)CC(C)(C)C  C     15.533